# Geometry (computed, gas phase, Å, at the energy minimum)

## O=C(C[C@H]1CCCc2ncccc21)[C@@H]1CCc2ccnnc2C1, C19H21N3O

44
O=C(C[C@H]1CCCc2ncccc21)[C@@H]1CCc2ccnnc2C1 C19H21N3O
H -0.38 -0.89 0.28
H -0.14 1.23 1.36
H 2.64 0.24 -1.22
C 1.95 1.71 0.98
H 1.91 3.33 2.40
C 2.29 0.06 3.45
H 1.91 1.93 4.44
C 2.65 -0.35 -0.31
C -4.12 -2.06 -2.23
H -2.14 1.89 -2.52
C 2.94 -2.41 0.85
H -1.93 1.07 -0.20
C -2.89 -0.09 -2.62
H 0.62 1.42 3.38
H -4.33 -2.98 -1.69
C 2.29 2.31 2.34
H -2.76 -1.31 0.25
C 2.43 -0.53 2.06
H 1.71 -0.63 4.05
C 2.36 0.26 0.91
H 3.18 -2.20 -1.28
C 2.95 -1.70 -0.35
N 2.71 -1.84 2.03
O 0.78 1.85 -1.68
H 2.48 2.26 0.20
N -4.67 -0.57 -4.01
H 3.15 -3.47 0.86
H -5.71 -2.29 -3.66
C -2.20 -1.55 -0.66
C -4.89 -1.68 -3.32
C -1.77 0.88 -2.35
C -0.91 -0.75 -0.67
C -3.08 -1.24 -1.85
H -0.97 0.72 -3.07
H 3.29 0.07 3.88
H -2.00 -2.62 -0.63
N -3.67 0.23 -3.66
C 0.08 1.52 -0.75
H 3.37 2.36 2.45
C 0.45 1.85 0.68
H -0.24 -1.12 -1.46
C 1.71 1.46 3.47
H 0.14 2.89 0.84
C -1.20 0.73 -0.95

Rotational constants (GHz): 0.552, 0.137, 0.127

## OB(O)C(=S)C[C@H]1CO1, C4H7BO3S

16
OB(O)C(=S)C[C@H]1CO1 C4H7BO3S
H -0.27 -1.09 2.01
H 1.93 0.67 0.70
O -0.45 -0.87 -2.84
H -1.76 0.83 1.31
H 2.21 -0.83 1.74
H 1.28 0.80 -2.56
O 0.87 0.61 2.55
C 0.11 -0.15 1.61
B -0.24 -0.09 -1.76
H -0.37 1.56 0.47
C -1.17 -0.19 -0.48
C -0.85 0.62 0.75
O 0.78 0.81 -1.74
S -2.43 -1.23 -0.50
H -1.22 -1.44 -2.69
C 1.56 -0.01 1.45

Rotational constants (GHz): 1.893, 0.977, 0.707